# Bond dissociation enthalpy by substituent, computed (isolated molecules, 298.15 K, machine-learned potential, ±0.5 kcal/mol)

{"substituent": "4-methylphenyl", "molecule": "CC(=O)COC(=O)OCc1ccc(C)cc1", "product": "[CH2]C(C)=O + Cc1ccc(COC([O])=O)cc1", "bond_dissociation_enthalpy_kcal_per_mol": 82.7}
{"substituent": "2-thienyl", "molecule": "CC(=O)COC(=O)OCc1cccs1", "product": "[CH2]C(C)=O + [O]C(=O)OCc1cccs1", "bond_dissociation_enthalpy_kcal_per_mol": 82.3}
{"substituent": "trimethylsilyl", "molecule": "CC(=O)COC(=O)OC[Si](C)(C)C", "product": "[CH2]C(C)=O + C[Si](C)(C)COC([O])=O", "bond_dissociation_enthalpy_kcal_per_mol": 82.0}
{"substituent": "ethyl", "molecule": "CCCOC(=O)OCC(C)=O", "product": "CCCOC([O])=O + [CH2]C(C)=O", "bond_dissociation_enthalpy_kcal_per_mol": 82.1}
{"substituent": "H", "molecule": "COC(=O)OCC(C)=O", "product": "COC([O])=O + [CH2]C(C)=O", "bond_dissociation_enthalpy_kcal_per_mol": 82.1}
{"substituent": "phenoxy", "molecule": "CC(=O)COC(=O)OCOc1ccccc1", "product": "[CH2]C(C)=O + [O]C(=O)OCOc1ccccc1", "bond_dissociation_enthalpy_kcal_per_mol": 82.8}
{"substituent": "methyl", "molecule": "CCOC(=O)OCC(C)=O", "product": "CCOC([O])=O + [CH2]C(C)=O", "bond_dissociation_enthalpy_kcal_per_mol": 82.0}

{"substituent": "acetoxy", "molecule": "CC(=O)OCOC(=O)CC=[N+]=[N-]", "product": "CC(=O)O[CH]OC(=O)CC=[N+]=[N-] + [H]", "bond_dissociation_enthalpy_kcal_per_mol": 102.2}
{"substituent": "H", "molecule": "COC(=O)CC=[N+]=[N-]", "product": "[CH2]OC(=O)CC=[N+]=[N-] + [H]", "bond_dissociation_enthalpy_kcal_per_mol": 99.7}
{"substituent": "acetyl", "molecule": "CC(=O)COC(=O)CC=[N+]=[N-]", "product": "CC(=O)[CH]OC(=O)CC=[N+]=[N-] + [H]", "bond_dissociation_enthalpy_kcal_per_mol": 90.0}
{"substituent": "carboxy", "molecule": "[N-]=[N+]=CCC(=O)OCC(=O)O", "product": "[N-]=[N+]=CCC(=O)O[CH]C(=O)O + [H]", "bond_dissociation_enthalpy_kcal_per_mol": 93.4}
{"substituent": "phenyl", "molecule": "[N-]=[N+]=CCC(=O)OCc1ccccc1", "product": "[N-]=[N+]=CCC(=O)O[CH]c1ccccc1 + [H]", "bond_dissociation_enthalpy_kcal_per_mol": 86.6}
{"substituent": "bromo", "molecule": "[N-]=[N+]=CCC(=O)OCBr", "product": "[N-]=[N+]=CCC(=O)O[CH]Br + [H]", "bond_dissociation_enthalpy_kcal_per_mol": 99.7}
{"substituent": "cyclopropyl", "molecule": "[N-]=[N+]=CCC(=O)OCC1CC1", "product": "[N-]=[N+]=CCC(=O)O[CH]C1CC1 + [H]", "bond_dissociation_enthalpy_kcal_per_mol": 97.2}

{"substituent": "4-pyridyl", "molecule": "CN(C)C(N)Cc1ccncc1", "product": "CN(C)[C](N)Cc1ccncc1 + [H]", "bond_dissociation_enthalpy_kcal_per_mol": 90.6}
{"substituent": "4-chlorophenyl", "molecule": "CN(C)C(N)Cc1ccc(Cl)cc1", "product": "CN(C)[C](N)Cc1ccc(Cl)cc1 + [H]", "bond_dissociation_enthalpy_kcal_per_mol": 91.4}
{"substituent": "2-hydroxyethyl", "molecule": "CN(C)C(N)CCCO", "product": "CN(C)[C](N)CCCO + [H]", "bond_dissociation_enthalpy_kcal_per_mol": 91.8}
{"substituent": "H", "molecule": "CC(N)N(C)C", "product": "C[C](N)N(C)C + [H]", "bond_dissociation_enthalpy_kcal_per_mol": 91.5}
{"substituent": "chloromethyl", "molecule": "CN(C)C(N)CCCl", "product": "CN(C)[C](N)CCCl + [H]", "bond_dissociation_enthalpy_kcal_per_mol": 92.5}
{"substituent": "carboxymethyl", "molecule": "CN(C)C(N)CCC(=O)O", "product": "CN(C)[C](N)CCC(=O)O + [H]", "bond_dissociation_enthalpy_kcal_per_mol": 92.2}
{"substituent": "2-furyl", "molecule": "CN(C)C(N)Cc1ccco1", "product": "CN(C)[C](N)Cc1ccco1 + [H]", "bond_dissociation_enthalpy_kcal_per_mol": 92.0}